Bond dissociation enthalpies, computed (isolated molecules, 298.15 K, ±0.02 eV):

CCC1CC(=O)N(C)C1:

bond: radicals formed | bond dissociation enthalpy (eV)
C-C: ethyl radical ([CH2]C) + CN1C[CH]CC1=O | 3.777
C-C: methyl radical ([CH3]) + [CH2]C1CC(=O)N(C)C1 | 3.895
C-H: CCC1[CH]N(C)C(=O)C1 + hydrogen atom ([H]) | 4.006
C-H: [CH2]N1CC(CC)CC1=O + hydrogen atom ([H]) | 4.033
C-N: CCC1C[N]C(=O)C1 + methyl radical ([CH3]) | 4.069
C-H: CCC1[CH]C(=O)N(C)C1 + hydrogen atom ([H]) | 4.139
C-H: CC[C]1CC(=O)N(C)C1 + hydrogen atom ([H]) | 4.187
C-H: C[CH]C1CC(=O)N(C)C1 + hydrogen atom ([H]) | 4.301
C-H: [CH2]CC1CC(=O)N(C)C1 + hydrogen atom ([H]) | 4.395

CCC1CC(=O)N(F)C1:

F-N: CCC1C[N]C(=O)C1 + fluorine atom ([F]) | 3.058
C-C: ethyl radical ([CH2]C) + O=C1C[CH]CN1F | 3.844
C-C: methyl radical ([CH3]) + [CH2]C1CC(=O)N(F)C1 | 3.912
C-H: CCC1[CH]C(=O)N(F)C1 + hydrogen atom ([H]) | 4.119
C-H: CCC1[CH]N(F)C(=O)C1 + hydrogen atom ([H]) | 4.157
C-H: CC[C]1CC(=O)N(F)C1 + hydrogen atom ([H]) | 4.238
C-H: C[CH]C1CC(=O)N(F)C1 + hydrogen atom ([H]) | 4.302
C-H: [CH2]CC1CC(=O)N(F)C1 + hydrogen atom ([H]) | 4.408

CCC1CC(=O)N(O)C1:

N-O: CCC1C[N]C(=O)C1 + hydroxyl radical ([OH]) | 3.026
O-H: CCC1CC(=O)N([O])C1 + hydrogen atom ([H]) | 3.463
C-C: ethyl radical ([CH2]C) + O=C1C[CH]CN1O | 3.823
C-C: methyl radical ([CH3]) + [CH2]C1CC(=O)N(O)C1 | 3.906
C-H: CCC1[CH]N(O)C(=O)C1 + hydrogen atom ([H]) | 4.052
C-H: CCC1[CH]C(=O)N(O)C1 + hydrogen atom ([H]) | 4.110
C-H: CC[C]1CC(=O)N(O)C1 + hydrogen atom ([H]) | 4.227
C-H: C[CH]C1CC(=O)N(O)C1 + hydrogen atom ([H]) | 4.301
C-H: [CH2]CC1CC(=O)N(O)C1 + hydrogen atom ([H]) | 4.414

CCC1CNC(=O)C1:

C-C: ethyl radical ([CH2]C) + O=C1C[CH]CN1 | 3.779
C-C: methyl radical ([CH3]) + [CH2]C1CNC(=O)C1 | 3.893
C-H: CCC1[CH]NC(=O)C1 + hydrogen atom ([H]) | 4.034
C-H: CCC1[CH]C(=O)NC1 + hydrogen atom ([H]) | 4.160
C-H: CC[C]1CNC(=O)C1 + hydrogen atom ([H]) | 4.188
C-H: C[CH]C1CNC(=O)C1 + hydrogen atom ([H]) | 4.292
C-H: [CH2]CC1CNC(=O)C1 + hydrogen atom ([H]) | 4.405
N-H: CCC1C[N]C(=O)C1 + hydrogen atom ([H]) | 4.682